Calculated positions (Å) and forces (eV/Å, ±0.009), a distorted molecule. Atoms in the order of the SMILES, hydrogens last

COc1ccc(-c2cc[nH]n2)cc1

Energy above the relaxed shape: 0.335 eV

23
positions, forces
C -3.730 -2.212 -0.351 -0.279 0.151 0.615
O -3.021 -1.372 -1.233 0.461 0.310 0.605
C -1.864 -0.812 -0.718 -0.620 -0.749 -0.792
C -1.196 0.005 -1.631 0.995 0.272 1.397
C 0.020 0.587 -1.263 -1.081 -0.050 -0.671
C 0.534 0.349 -0.020 1.871 -0.105 2.049
C 1.834 0.922 0.466 -0.078 1.437 -2.229
C 2.684 1.858 -0.306 -1.071 -1.463 1.554
C 3.724 2.153 0.524 -0.745 -0.980 0.648
N 3.468 1.440 1.670 0.531 0.451 -0.099
N 2.338 0.707 1.665 0.417 0.256 -0.413
C -0.119 -0.492 0.863 -1.253 -0.762 0.061
C -1.337 -1.108 0.544 0.895 1.468 -1.499
H -4.044 -1.677 0.578 0.240 -0.342 -0.662
H -3.152 -3.099 -0.078 0.079 0.106 0.030
H -4.609 -2.541 -0.889 -0.163 0.031 -0.056
H -1.625 0.230 -2.564 -0.533 0.019 -0.959
H 0.518 1.259 -1.930 0.172 0.161 -0.359
H 2.494 2.219 -1.271 -0.106 0.359 -0.972
H 4.605 2.751 0.401 0.044 0.059 0.101
H 4.061 1.387 2.461 0.271 -0.034 0.515
H 0.278 -0.707 1.832 0.441 0.122 0.325
H -1.831 -1.740 1.216 -0.488 -0.715 0.809